Conformers of C#CC[C@@H]1CC[C@H](Br)C1=O (calculated, isolated molecules, atoms numbered as in the SMILES, hydrogens last, ±0.4 kJ/mol)

conformer: shape, energy above the lowest (kJ/mol)
- 1: C2-C3-C4-C5 -65°, 0.00
- 2: C2-C3-C4-C5 55°, 2.71
- 3: C2-C3-C4-C5 -66°, 7.79
- 4: C2-C3-C4-C5 52°, 8.70
- 5: C2-C3-C4-C5 -169°, 10.74